## Deprotonation enthalpies (calculated, isolated molecules, 298.15 K, machine-learned potential, ±0.5 kcal/mol)

### CC1CC(S)C(=O)O1

| ion formed | atom | deprotonation enthalpy (kcal/mol) |
| --- | --- | --- |
| CC1CC([S-])C(=O)O1 | S | 340.3 |
| CC1C[C-](S)C(=O)O1 | C | 356.9 |

### C=CCNCC(N)=O

| ion formed | atom | deprotonation enthalpy (kcal/mol) |
| --- | --- | --- |
| C=CCNCC([NH-])=O | N | 357.0 |
| C=CC[N-]CC(N)=O | N | 373.1 |
| C=CCN[CH-]C(N)=O | C | 373.5 |

### Sc1cnc(S)cn1

| ion formed | atom | deprotonation enthalpy (kcal/mol) |
| --- | --- | --- |
| [S-]c1cnc(S)cn1 | S | 330.1 |

### CC(C)C1=NNCC1

| ion formed | atom | deprotonation enthalpy (kcal/mol) |
| --- | --- | --- |
| CC(C)C1=N[N-]CC1 | N | 375.9 |

### CCC=CS

| ion formed | atom | deprotonation enthalpy (kcal/mol) |
| --- | --- | --- |
| CCC=C[S-] | S | 344.2 |

### CNCCC1CCCN1

| ion formed | atom | deprotonation enthalpy (kcal/mol) |
| --- | --- | --- |
| CNCCC1CCC[N-]1 | N | 380.5 |
| C[N-]CCC1CCCN1 | N | 383.8 |

### O=C(CCO)NO

| ion formed | atom | deprotonation enthalpy (kcal/mol) |
| --- | --- | --- |
| O=C(CCO)[N-]O | N | 334.3 |
| O=C(CCO)N[O-] | O | 342.0 |
| O=C([CH-]CO)NO | C | 357.5 |

### CC(CC#N)CC(=O)O

| ion formed | atom | deprotonation enthalpy (kcal/mol) |
| --- | --- | --- |
| CC(CC#N)CC(=O)[O-] | O | 336.0 |
| CC([CH-]C(=O)O)CC#N | C | 356.5 |
| CC([CH-]C#N)CC(=O)O | C | 362.0 |

### C=NCNC(C)=O

| ion formed | atom | deprotonation enthalpy (kcal/mol) |
| --- | --- | --- |
| C=NC[N-]C(C)=O | N | 357.8 |
| C=NCNC([CH2-])=O | C | 372.2 |

### NCc1nnco1

| ion formed | atom | deprotonation enthalpy (kcal/mol) |
| --- | --- | --- |
| [NH-]Cc1nnco1 | N | 383.4 |

### CC(=O)N(C)CCF

| ion formed | atom | deprotonation enthalpy (kcal/mol) |
| --- | --- | --- |
| [CH2-]C(=O)N(C)CCF | C | 373.1 |